## Conformers (computed, gas phase, atoms numbered as in the SMILES, hydrogens last, ±0.4 kJ/mol)

### C=C[C@H]1CNC[C@@H](NC(C)=O)C1

conformer: shape | ΔE (kJ/mol)
1: C1-C2-C3-C4 5°; C6-C7-N8-C9 -163°; C7-N8-C9-C10 -171°; C2 on C3 axial; N8 on C7 axial | 0.0
2: C1-C2-C3-C4 117°; C6-C7-N8-C9 -79°; C7-N8-C9-C10 177°; C2 on C3 equatorial; N8 on C7 equatorial | 1.1
3: C1-C2-C3-C4 -122°; C6-C7-N8-C9 -79°; C7-N8-C9-C10 177°; C2 on C3 equatorial; N8 on C7 equatorial | 2.4
4: C1-C2-C3-C4 120°; C6-C7-N8-C9 -154°; C7-N8-C9-C10 -173°; C2 on C3 equatorial; N8 on C7 equatorial | 3.2
5: C1-C2-C3-C4 -122°; C6-C7-N8-C9 -153°; C7-N8-C9-C10 -175°; C2 on C3 equatorial; N8 on C7 equatorial | 4.3

### C=C[C@H]1CNC[C@]2(N)CC[C@](C#Cc3nnns3)(N(N)CSC)[C@@H]12

1: C1-C2-C3-C4 109°; C6-C7-N8-H34 -75°; C10-C11-N19-N20 -170°; C11-N19-N20-H40 -161°; C11-N19-C21-S22 -168°; C2 on C3 axial; N8 on C7 axial; C9 on C7 equatorial; C11 on C24 equatorial | 0.0
2: C1-C2-C3-C4 105°; C6-C7-N8-H34 -74°; C10-C11-N19-N20 -53°; C11-N19-N20-H40 68°; C11-N19-C21-S22 86°; C2 on C3 axial; N8 on C7 axial; C9 on C7 equatorial; C11 on C24 equatorial | 5.7
3: C1-C2-C3-C4 105°; C6-C7-N8-H34 39°; C10-C11-N19-N20 56°; C11-N19-N20-H40 -78°; C11-N19-C21-S22 153°; C2 on C3 axial; N8 on C7 axial; C9 on C7 equatorial; C11 on C24 equatorial | 8.4
4: C1-C2-C3-C4 111°; C6-C7-N8-H34 37°; C10-C11-N19-N20 -49°; C11-N19-N20-H40 -76°; C11-N19-C21-S22 -63°; C2 on C3 axial; N8 on C7 axial; C9 on C7 equatorial; C11 on C24 equatorial | 9.5
5: C1-C2-C3-C4 109°; C6-C7-N8-H34 42°; C10-C11-N19-N20 -61°; C11-N19-N20-H40 -83°; C11-N19-C21-S22 151°; C2 on C3 axial; N8 on C7 axial; C9 on C7 equatorial; C11 on C24 equatorial | 12.4

### C=C[C@H]1CNC[C@@]2(N)CC[C@](C#Cc3nnns3)(N(N)CSC)[C@@H]12

1: C1-C2-C3-C4 121°; C6-C7-N8-H34 51°; C10-C11-N19-N20 58°; C11-N19-N20-H40 82°; C11-N19-C21-S22 164° | 0.0
2: C1-C2-C3-C4 126°; C6-C7-N8-H34 178°; C10-C11-N19-N20 -66°; C11-N19-N20-H40 -97°; C11-N19-C21-S22 -154° | 13.3
3: C1-C2-C3-C4 -10°; C6-C7-N8-H34 -179°; C10-C11-N19-N20 -170°; C11-N19-N20-H40 -75°; C11-N19-C21-S22 -166° | 15.8
4: C1-C2-C3-C4 134°; C6-C7-N8-H34 -44°; C10-C11-N19-N20 167°; C11-N19-N20-H40 -100°; C11-N19-C21-S22 67°; C2 on C3 equatorial; N8 on C7 axial; C9 on C7 equatorial; C11 on C24 axial | 16.6
5: C1-C2-C3-C4 118°; C6-C7-N8-H34 -67°; C10-C11-N19-N20 180°; C11-N19-N20-H40 -172°; C11-N19-C21-S22 -170° | 22.6

### C=C[C@H]1CNC[C@H]2CC[C@H](/N=N/c3ccccc3C(C)C)C[C@H]2C1

1: C1-C2-C3-C4 113°; C9-C10-N11-N12 134°; N11-N12-C13-C14 25°; C17-C18-C19-C20 -27°; C6 on C7 equatorial; N11 on C10 equatorial; C24 on C23 axial | 0.0
2: C1-C2-C3-C4 -4°; C9-C10-N11-N12 121°; N11-N12-C13-C14 25°; C17-C18-C19-C20 -99°; C6 on C7 equatorial; N11 on C10 equatorial; C24 on C23 axial | 1.7
3: C1-C2-C3-C4 112°; C9-C10-N11-N12 123°; N11-N12-C13-C14 7°; C17-C18-C19-C20 115°; C6 on C7 equatorial; N11 on C10 equatorial; C24 on C23 axial | 1.7
4: C1-C2-C3-C4 0°; C9-C10-N11-N12 115°; N11-N12-C13-C14 -24°; C17-C18-C19-C20 43°; C6 on C7 equatorial; N11 on C10 equatorial; C24 on C23 axial | 4.1
5: C1-C2-C3-C4 1°; C9-C10-N11-N12 129°; N11-N12-C13-C14 27°; C17-C18-C19-C20 -119°; C6 on C7 equatorial; N11 on C10 equatorial; C24 on C23 axial | 5.1